# Calculated bond lengths and angles of O=S(=O)(Nc1ccc(Br)nn1)[C@H]1CCCN1 (gas phase, atoms numbered as in the SMILES, hydrogens last)

bond: length (Å)
- O1=S2: 1.426
- S2=O3: 1.428
- S2-N4: 1.649
- N4-C5: 1.401
- C5:C6: 1.405
- C6:C7: 1.367
- C7:C8: 1.403
- C8-Br9: 1.884
- C8:N10: 1.311
- N10:N11: 1.341
- S2-C12: 1.801
- C12-C13: 1.534
- C13-C14: 1.530
- C14-C15: 1.521
- C15-N16: 1.467
- N11:C5: 1.323
- N16-C12: 1.446

angle: value (degrees)
- O1-S2-O3: 121.6
- O1-S2-N4: 105.3
- O1-S2-C12: 108.7
- O3-S2-N4: 107.4
- O3-S2-C12: 107.1
- N4-S2-C12: 105.8
- S2-N4-C5: 125.6
- N4-C5-C6: 122.6
- N4-C5-N11: 113.5
- C6-C5-N11: 123.7
- C5-C6-C7: 116.3
- C6-C7-C8: 117.0
- C7-C8-Br9: 119.2
- C7-C8-N10: 124.6